Calculated electron affinities of radicals (gas phase, 298.15 K, from a machine-learned potential, ±0.4 kcal/mol):

radical	anion	electron affinity (kcal/mol)
[S]CCCBr	[S-]CCCBr	53.5